Bonds broken and formed, computed (isolated molecules, 298.15 K, bond dissociation enthalpies in kJ/mol, ±2 kJ/mol):

CC(=O)C1CC(C(=O)O)CCC1=O + hydrogen fluoride (F) → CC(=O)C1CC(F)CCC1=O + formic acid (O=CO): ΔH 59.6 kJ/mol
  broken: C-C in CC(=O)C1CC(C(=O)O)CCC1=O 384.1, F-H in hydrogen fluoride (F) 570.3
  formed: C-F in CC(=O)C1CC(F)CCC1=O 483.2, C-H in formic acid (O=CO) 411.6